Relaxed molecules, calculated positions (Å). Atoms in the order of the SMILES, hydrogens last

25
C7H15NO2
C -2.153 -0.753 -1.387
C -1.768 0.636 -0.907
N -1.415 0.585 0.499
C -0.259 0.907 0.895
C 0.933 1.422 0.134
C 1.910 0.310 -0.196
O 1.292 -0.564 -1.115
C 2.123 -1.658 -1.426
O 0.073 0.789 2.206
C -0.939 0.244 3.047
H -1.295 -1.418 -1.316
H -2.958 -1.156 -0.774
H -2.485 -0.720 -2.425
H -2.624 1.305 -1.005
H -0.967 1.022 -1.541
H 0.627 1.916 -0.784
H 1.438 2.153 0.765
H 2.823 0.729 -0.634
H 2.188 -0.232 0.716
H 2.352 -2.244 -0.531
H 1.589 -2.282 -2.136
H 3.064 -1.325 -1.876
H -0.499 0.203 4.038
H -1.224 -0.750 2.708
H -1.823 0.877 3.043

SMILES: CC/N=C(\CCOC)OC

32
C15H15NO
C -5.387 -0.017 2.247
O -5.030 1.168 1.561
C -3.782 1.220 1.029
C -2.848 0.189 1.109
C -1.594 0.347 0.529
C -1.241 1.522 -0.139
C 0.064 1.731 -0.759
C 1.083 0.851 -0.813
C 2.340 1.165 -1.448
C 3.415 0.350 -1.542
C 3.491 -0.998 -1.018
C 4.582 -1.766 -1.127
C 4.702 -3.169 -0.597
C 3.487 -3.638 0.066
N 2.513 -3.980 0.585
C -2.198 2.544 -0.204
C -3.449 2.402 0.368
H -5.358 -0.882 1.582
H -4.729 -0.193 3.099
H -6.401 0.136 2.598
H -3.079 -0.735 1.616
H -0.888 -0.466 0.608
H 0.210 2.704 -1.219
H 0.967 -0.129 -0.366
H 2.416 2.155 -1.886
H 4.299 0.722 -2.047
H 2.620 -1.402 -0.514
H 5.465 -1.386 -1.626
H 5.527 -3.238 0.116
H 4.936 -3.864 -1.407
H -1.950 3.466 -0.715
H -4.184 3.192 0.314

SMILES: COc1ccc(/C=C/C=C\C=C\CC#N)cc1

30
C12H13NO4
C 3.056 0.562 -2.009
C 3.110 1.331 -1.082
C 3.152 2.273 0.036
C 1.763 2.690 0.485
O 1.113 1.535 0.982
C -0.244 1.731 1.248
O -0.996 2.009 0.099
C -0.833 1.042 -0.938
C -1.165 -0.358 -0.497
C -2.484 -0.708 -0.202
C -2.800 -1.992 0.214
C -1.772 -2.918 0.328
N -2.097 -4.285 0.757
O -3.261 -4.529 1.038
O -1.184 -5.095 0.807
C -0.452 -2.602 0.051
C -0.155 -1.308 -0.359
H 3.025 -0.114 -2.827
H 3.677 1.818 0.876
H 3.712 3.161 -0.261
H 1.835 3.446 1.274
H 1.202 3.111 -0.351
H -0.404 2.588 1.904
H -0.577 0.809 1.728
H 0.188 1.070 -1.322
H -1.513 1.365 -1.724
H -3.267 0.033 -0.298
H -3.811 -2.287 0.443
H 0.312 -3.355 0.161
H 0.870 -1.023 -0.562

SMILES: C#CCCOCOCc1ccc([N+](=O)[O-])cc1

11
C3H5NO2
N 1.377 -1.392 0.181
C 0.302 -0.590 0.368
O -0.449 -0.758 1.336
C 0.081 0.466 -0.611
C -0.976 1.294 -0.471
O -1.863 1.232 0.512
H 1.985 -1.280 -0.606
H 1.540 -2.132 0.837
H 0.749 0.596 -1.448
H -1.172 2.088 -1.178
H -1.573 0.476 1.080

SMILES: NC(=O)/C=C\O

11
C2H6O2S
O -0.229 -0.932 1.661
O 0.779 -0.923 0.611
C 0.092 -0.607 -0.586
C -0.490 0.790 -0.576
S 0.763 2.082 -0.390
H -0.135 -1.842 1.963
H -0.694 -1.346 -0.764
H 0.863 -0.699 -1.351
H -0.975 0.983 -1.532
H -1.239 0.881 0.207
H 1.266 1.613 0.756

SMILES: OOCCS

27
C11H14OS
C -2.741 0.355 -2.591
C -2.151 0.496 -1.404
C -1.847 -0.647 -0.486
C -0.336 -0.829 -0.314
C 0.357 0.331 0.338
C 0.000 0.748 1.622
C 0.656 1.815 2.226
C 1.672 2.483 1.553
C 2.032 2.077 0.272
C 1.380 1.005 -0.328
S -0.084 -2.351 0.677
C 1.694 -2.462 0.444
O -0.680 -3.461 -0.105
H -2.930 1.207 -3.229
H -3.050 -0.618 -2.951
H -1.848 1.482 -1.073
H -2.297 -0.469 0.495
H -2.267 -1.573 -0.880
H 0.110 -1.045 -1.288
H -0.790 0.234 2.155
H 0.371 2.124 3.221
H 2.178 3.316 2.021
H 2.819 2.593 -0.260
H 1.662 0.691 -1.324
H 2.182 -1.604 0.899
H 2.007 -3.381 0.933
H 1.900 -2.517 -0.624

SMILES: C=CC[C@@H](c1ccccc1)[S@](C)=O

29
C11H14N2O2
C -1.213 3.496 -1.648
C -0.422 2.704 -0.645
O 0.412 1.889 -0.980
C -0.724 2.966 0.814
C -0.085 1.933 1.720
C -0.664 0.561 1.436
O -1.816 0.415 1.063
N 0.175 -0.481 1.670
C -0.199 -1.843 1.363
C 0.450 -2.378 0.111
C 0.789 -1.553 -0.956
C 1.357 -2.127 -2.089
N 1.604 -3.432 -2.226
C 1.274 -4.213 -1.194
C 0.704 -3.740 -0.020
H -2.240 3.130 -1.643
H -1.242 4.550 -1.373
H -0.790 3.374 -2.640
H -0.371 3.972 1.054
H -1.806 2.970 0.946
H 0.997 1.922 1.585
H -0.291 2.173 2.763
H 1.145 -0.274 1.823
H -1.282 -1.838 1.242
H 0.044 -2.491 2.205
H 0.622 -0.486 -0.920
H 1.627 -1.502 -2.930
H 1.480 -5.269 -1.312
H 0.466 -4.428 0.781

SMILES: CC(=O)CCC(=O)NCc1ccncc1

19
C7H7FN2OS
O -0.791 1.761 -1.848
C 0.153 1.866 -1.091
N 0.962 3.000 -1.156
S 2.330 3.335 -0.252
N 0.525 0.966 -0.142
C -0.108 -0.247 0.181
C -1.201 -0.759 -0.519
C -1.755 -1.975 -0.133
C -1.218 -2.661 0.937
F -1.760 -3.836 1.302
C -0.136 -2.174 1.646
C 0.416 -0.961 1.261
H 0.689 3.636 -1.887
H 3.263 2.717 -1.000
H 1.317 1.223 0.426
H -1.608 -0.209 -1.350
H -2.601 -2.386 -0.661
H 0.262 -2.733 2.479
H 1.262 -0.564 1.806

SMILES: O=C(NS)Nc1ccc(F)cc1